Enthalpies of homolysis (calculated, isolated molecules, 298.15 K, from a machine-learned potential, ±2 kJ/mol)

N#Cc1cccc(O)c1

bond	radicals formed	enthalpy of homolysis (kJ/mol)
O-H	N#Cc1cccc([O])c1 + [H] (hydrogen atom)	377.1
C-O	N#Cc1c[c]ccc1 + [OH] (hydroxyl radical)	468.3
C-H	N#Cc1c[c]cc(O)c1 + [H] (hydrogen atom)	474.7
C-H	N#Cc1cc[c]c(O)c1 + [H] (hydrogen atom)	476.3
C-H	N#Cc1[c]c(O)ccc1 + [H] (hydrogen atom)	482.1
C-H	N#Cc1[c]ccc(O)c1 + [H] (hydrogen atom)	483.5
C-C	[C]#N + Oc1c[c]ccc1	558.4

Nc1cccc(C=O)c1

bond	radicals formed	enthalpy of homolysis (kJ/mol)
C-H	Nc1cccc([C]=O)c1 + [H] (hydrogen atom)	381.1
N-H	[NH]c1cccc(C=O)c1 + [H] (hydrogen atom)	385.6
C-C	Nc1c[c]ccc1 + [CH]=O (formyl radical)	416.0
C-N	[NH2] (amino radical) + O=Cc1c[c]ccc1	438.8
C-H	Nc1c[c]cc(C=O)c1 + [H] (hydrogen atom)	472.0
C-H	Nc1[c]ccc(C=O)c1 + [H] (hydrogen atom)	473.9
C-H	Nc1cc[c]c(C=O)c1 + [H] (hydrogen atom)	478.8
C-H	Nc1[c]c(C=O)ccc1 + [H] (hydrogen atom)	479.1

Nc1cccc(CO)c1

bond	radicals formed	enthalpy of homolysis (kJ/mol)
C-O	[CH2]c1cccc(N)c1 + [OH] (hydroxyl radical)	341.4
C-H	Nc1cccc([CH]O)c1 + [H] (hydrogen atom)	349.0
N-H	[NH]c1cccc(CO)c1 + [H] (hydrogen atom)	380.6
C-C	Nc1c[c]ccc1 + [CH2]O	414.6
C-N	[NH2] (amino radical) + OCc1c[c]ccc1	435.9
O-H	Nc1cccc(C[O])c1 + [H] (hydrogen atom)	438.5
C-H	Nc1c[c]cc(CO)c1 + [H] (hydrogen atom)	470.2
C-H	Nc1[c]ccc(CO)c1 + [H] (hydrogen atom)	474.4
C-H	Nc1cc[c]c(CO)c1 + [H] (hydrogen atom)	475.9
C-H	Nc1[c]c(CO)ccc1 + [H] (hydrogen atom)	476.6

O=Cc1cccc(O)c1

bond	radicals formed	enthalpy of homolysis (kJ/mol)
O-H	[O]c1cccc(C=O)c1 + [H] (hydrogen atom)	373.7
C-H	O=[C]c1cccc(O)c1 + [H] (hydrogen atom)	382.1
C-C	[CH]=O (formyl radical) + Oc1c[c]ccc1	416.2
C-O	O=Cc1c[c]ccc1 + [OH] (hydroxyl radical)	469.0
C-H	O=Cc1c[c]cc(O)c1 + [H] (hydrogen atom)	473.2
C-H	O=Cc1cc[c]c(O)c1 + [H] (hydrogen atom)	477.5
C-H	O=Cc1[c]ccc(O)c1 + [H] (hydrogen atom)	478.9
C-H	O=Cc1[c]c(O)ccc1 + [H] (hydrogen atom)	480.8